Tautomeric equilibria (computed, gas phase, 298.15 K, machine-learned potential, ±0.4 kcal/mol)

tautomer A: tautomer B | ΔH (A to B) (kcal/mol) | ΔG (A to B) (kcal/mol)
- OC(O)=C1CCSCS1: O=C(O)C1CCSCS1 | -18.2 | -18.0
- OC(O)=C1COCN1: O=C(O)C1COCN1 | -23.6 | -23.1
- OC(O)=C1CSCO1: O=C(O)C1CSCO1 | -24.5 | -23.0